# Dissociation curves (computed, gas phase, molecules kept rigid in the shapes that they have in contact, zero with the same shapes far apart, machine-learned potential, ±0.1 kcal/mol)

## CC#CCCC and dimethyl ether (COC), C···C

distance (Å): interaction energy (kcal/mol)
- 3.42: -2.1
- 3.62: -3.2
- 3.82: -3.5
- 4.02: -3.3
- 4.22: -3.0
- 4.52: -2.4
- 4.82: -1.8
- 5.32: -1.1
- 5.82: -0.7
- 6.82: -0.2
- 7.82: -0.1
- 9.82: 0.0

## benzonitrile (N#Cc1ccccc1) and benzonitrile (N#Cc1ccccc1), C···C

- 2.99: -3.1
- 3.19: -5.5
- 3.39: -6.0
- 3.59: -5.7
- 3.79: -5.1
- 4.09: -4.0
- 4.39: -3.1
- 4.89: -2.0
- 5.39: -1.3
- 6.39: -0.7
- 7.39: -0.4
- 9.39: -0.2

## ammonium ([NH4+]) and acetylene (C#C), H···C

- 1.78: -6.9
- 1.98: -10.6
- 2.18: -11.5
- 2.38: -10.9
- 2.58: -9.8
- 2.88: -8.0
- 3.18: -6.3
- 3.68: -4.2
- 4.18: -2.9
- 5.18: -1.6
- 6.18: -0.9
- 8.18: -0.4